## Enthalpies of homolysis of O=C(OCCO)C(O)C1CC1, calculated (isolated molecules, 298.15 K, some bonds left out, from a machine-learned potential, ±0.5 kcal/mol)

| bond | radicals formed | enthalpy of homolysis (kcal/mol) |
| --- | --- | --- |
| C-O | O=[C]C(O)C1CC1 + [O]CCO | 101.5 |
| C-C | [CH2]OC(=O)C(O)C1CC1 + [CH2]O | 87.5 |
| C-O | [CH2]COC(=O)C(O)C1CC1 + hydroxyl radical ([OH]) | 95.2 |
| C-C | O=[C]OCCO + O[CH]C1CC1 | 89.2 |
| C-O | O=C([CH]C1CC1)OCCO + hydroxyl radical ([OH]) | 86.1 |
| C-C | O=C([CH]O)OCCO + [CH]1CC1 | 84.7 |
| C-H | O=C(O[CH]CO)C(O)C1CC1 + hydrogen atom ([H]) | 99.5 |
| C-H | O=C(OC[CH]O)C(O)C1CC1 + hydrogen atom ([H]) | 96.0 |
| O-H | [O]CCOC(=O)C(O)C1CC1 + hydrogen atom ([H]) | 106.3 |
| C-H | O=C(OCCO)[C](O)C1CC1 + hydrogen atom ([H]) | 80.4 |
| O-H | [O]C(C(=O)OCCO)C1CC1 + hydrogen atom ([H]) | 109.9 |
| C-H | O=C(OCCO)C(O)[C]1CC1 + hydrogen atom ([H]) | 108.2 |
| C-H | O=C(OCCO)C(O)C1[CH]C1 + hydrogen atom ([H]) | 109.2 |